# Calculated tautomers (isolated molecules, 298.15 K, from a machine-learned potential, ±0.5 kcal/mol)

tautomer A: tautomer B, ΔH (A to B) (kcal/mol), ΔG (A to B) (kcal/mol), B at equilibrium (%)
CC(=O)C1CC(C)OC1=O: C=C(O)C1=C(O)OC(C)C1, 28.5, 28.8, <1
CC(=O)C1CC(C)OC1=O: CC(=O)C1=C(O)OC(C)C1, 8.9, 8.8, <1
CC(=O)C1CC(C)OC1=O: CC(O)=C1CC(C)OC1=O, 0.6, 1.0, 16
CC(=O)C1CC(C)OC1=O: C=C(O)C1CC(C)OC1=O, 10.8, 11.8, <1